Bonds broken and formed (computed, isolated molecules, 298.15 K, bond dissociation enthalpies in kcal/mol, ±0.6 kcal/mol)

CC(C)CCC(C)C(C)(C)C + CCl -> CC(CCC(C)(C)C)C(C)(C)C + Cl: ΔH -9.8 kcal/mol
  broken: C-H in CC(C)CCC(C)C(C)(C)C 96.5, C-Cl in CCl 83.6
  formed: C-C in CC(CCC(C)(C)C)C(C)(C)C 86.9, H-Cl in Cl 103.0

CS(=O)(=O)CC(CO)c1ccncc1 + Cl -> OCCl + CS(=O)(=O)CCc1ccncc1: ΔH 7.7 kcal/mol
  broken: C-C in CS(=O)(=O)CC(CO)c1ccncc1 76.3, Cl-H in Cl 103.0
  formed: C-Cl in OCCl 83.2, C-H in CS(=O)(=O)CCc1ccncc1 88.4

CC(C)(C)c1csc(C(N)=O)n1 + N -> NC(=O)c1nc(N)cs1 + CC(C)C: ΔH 7.4 kcal/mol
  broken: C-C in CC(C)(C)c1csc(C(N)=O)n1 104.4, N-H in N 107.2
  formed: C-N in NC(=O)c1nc(N)cs1 107.4, C-H in CC(C)C 96.8